Proton affinities, calculated (gas phase, 298.15 K, from a machine-learned potential, ±2 kJ/mol):

CSC1CCCC(S)C1:

| ion formed | atom | proton affinity (kJ/mol) |
| --- | --- | --- |
| C[SH+]C1CCCC(S)C1 | S | 856 |
| CSC1CCCC([SH2+])C1 | S | 810 |

N#CCNC(=O)OCN:

| ion formed | atom | proton affinity (kJ/mol) |
| --- | --- | --- |
| N#CCNC(=O)OC[NH3+] | N | 893 |
| N#CCNC(=[OH+])OCN | O | 866 |

C#Cc1ncc(S)cn1:

| ion formed | atom | proton affinity (kJ/mol) |
| --- | --- | --- |
| C#Cc1ncc(S)c[nH+]1 | N | 894 |
| C#Cc1ncc([SH2+])cn1 | S | 737 |

O=C(O)CN=CCO:

| ion formed | atom | proton affinity (kJ/mol) |
| --- | --- | --- |
| O=C(O)C[NH+]=CCO | N | 931 |

Nc1coc(CO)n1:

| ion formed | atom | proton affinity (kJ/mol) |
| --- | --- | --- |
| Nc1coc(CO)[nH+]1 | N | 916 |
| [NH3+]c1coc(CO)n1 | N | 850 |